**Effects of one substituent (computed, isolated molecules, 298.15 K, from a machine-learned potential, ±2 kJ/mol)**

Addition of methanol to the carbonyl group with CO

{"substituent": "methylthio", "molecule": "CSCC(=O)C1CC1", "product": "COC(O)(CSC)C1CC1", "reaction_enthalpy_kj_per_mol": -23}
{"substituent": "H", "molecule": "CC(=O)C1CC1", "product": "COC(C)(O)C1CC1", "reaction_enthalpy_kj_per_mol": -27}
{"substituent": "ethynyl", "molecule": "C#CCC(=O)C1CC1", "product": "C#CCC(O)(OC)C1CC1", "reaction_enthalpy_kj_per_mol": -36}
{"substituent": "amino", "molecule": "NCC(=O)C1CC1", "product": "COC(O)(CN)C1CC1", "reaction_enthalpy_kj_per_mol": -41}
{"substituent": "4-methoxyphenyl", "molecule": "COc1ccc(CC(=O)C2CC2)cc1", "product": "COc1ccc(CC(O)(OC)C2CC2)cc1", "reaction_enthalpy_kj_per_mol": -27}
{"substituent": "isopropenyl", "molecule": "C=C(C)CC(=O)C1CC1", "product": "C=C(C)CC(O)(OC)C1CC1", "reaction_enthalpy_kj_per_mol": -24}

Bond dissociation enthalpy

{"substituent": "methoxy", "molecule": "COc1nccc(C=O)n1", "product": "COc1n[c]cc(C=O)n1 + [H]", "bond_dissociation_enthalpy_kj_per_mol": 449}
{"substituent": "tert-butyl", "molecule": "CC(C)(C)c1nccc(C=O)n1", "product": "CC(C)(C)c1n[c]cc(C=O)n1 + [H]", "bond_dissociation_enthalpy_kj_per_mol": 445}
{"substituent": "vinyl", "molecule": "C=Cc1nccc(C=O)n1", "product": "C=Cc1n[c]cc(C=O)n1 + [H]", "bond_dissociation_enthalpy_kj_per_mol": 447}
{"substituent": "phenyl", "molecule": "O=Cc1ccnc(-c2ccccc2)n1", "product": "O=Cc1c[c]nc(-c2ccccc2)n1 + [H]", "bond_dissociation_enthalpy_kj_per_mol": 446}
{"substituent": "nitro", "molecule": "O=Cc1ccnc([N+](=O)[O-])n1", "product": "O=Cc1c[c]nc([N+](=O)[O-])n1 + [H]", "bond_dissociation_enthalpy_kj_per_mol": 456}
{"substituent": "cyano", "molecule": "N#Cc1nccc(C=O)n1", "product": "N#Cc1n[c]cc(C=O)n1 + [H]", "bond_dissociation_enthalpy_kj_per_mol": 454}
{"substituent": "acetoxy", "molecule": "CC(=O)Oc1nccc(C=O)n1", "product": "CC(=O)Oc1n[c]cc(C=O)n1 + [H]", "bond_dissociation_enthalpy_kj_per_mol": 453}
{"substituent": "methylsulfonyl", "molecule": "CS(=O)(=O)c1nccc(C=O)n1", "product": "CS(=O)(=O)c1n[c]cc(C=O)n1 + [H]", "bond_dissociation_enthalpy_kj_per_mol": 455}
{"substituent": "carbamoyl", "molecule": "NC(=O)c1nccc(C=O)n1", "product": "NC(=O)c1n[c]cc(C=O)n1 + [H]", "bond_dissociation_enthalpy_kj_per_mol": 452}
{"substituent": "amino", "molecule": "Nc1nccc(C=O)n1", "product": "Nc1n[c]cc(C=O)n1 + [H]", "bond_dissociation_enthalpy_kj_per_mol": 448}
{"substituent": "carboxy", "molecule": "O=Cc1ccnc(C(=O)O)n1", "product": "O=Cc1c[c]nc(C(=O)O)n1 + [H]", "bond_dissociation_enthalpy_kj_per_mol": 455}
{"substituent": "acetyl", "molecule": "CC(=O)c1nccc(C=O)n1", "product": "CC(=O)c1n[c]cc(C=O)n1 + [H]", "bond_dissociation_enthalpy_kj_per_mol": 450}
{"substituent": "hydroxymethyl", "molecule": "O=Cc1ccnc(CO)n1", "product": "O=Cc1c[c]nc(CO)n1 + [H]", "bond_dissociation_enthalpy_kj_per_mol": 451}
{"substituent": "aminomethyl", "molecule": "NCc1nccc(C=O)n1", "product": "NCc1n[c]cc(C=O)n1 + [H]", "bond_dissociation_enthalpy_kj_per_mol": 447}
{"substituent": "isopropyl", "molecule": "CC(C)c1nccc(C=O)n1", "product": "CC(C)c1n[c]cc(C=O)n1 + [H]", "bond_dissociation_enthalpy_kj_per_mol": 446}
{"substituent": "fluoro", "molecule": "O=Cc1ccnc(F)n1", "product": "O=Cc1c[c]nc(F)n1 + [H]", "bond_dissociation_enthalpy_kj_per_mol": 455}
{"substituent": "formyl", "molecule": "O=Cc1ccnc(C=O)n1", "product": "O=Cc1c[c]nc(C=O)n1 + [H]", "bond_dissociation_enthalpy_kj_per_mol": 451}
{"substituent": "ethynyl", "molecule": "C#Cc1nccc(C=O)n1", "product": "C#Cc1n[c]cc(C=O)n1 + [H]", "bond_dissociation_enthalpy_kj_per_mol": 450}
{"substituent": "ethyl", "molecule": "CCc1nccc(C=O)n1", "product": "CCc1n[c]cc(C=O)n1 + [H]", "bond_dissociation_enthalpy_kj_per_mol": 447}
{"substituent": "cyclopropyl", "molecule": "O=Cc1ccnc(C2CC2)n1", "product": "O=Cc1c[c]nc(C2CC2)n1 + [H]", "bond_dissociation_enthalpy_kj_per_mol": 446}

{"substituent": "methyl", "molecule": "CCC(C)CF", "product": "C[CH]CC + [CH2]F", "bond_dissociation_enthalpy_kj_per_mol": 378}
{"substituent": "methylthio", "molecule": "CSCC(C)CF", "product": "C[CH]CSC + [CH2]F", "bond_dissociation_enthalpy_kj_per_mol": 374}
{"substituent": "vinyl", "molecule": "C=CCC(C)CF", "product": "C=CC[CH]C + [CH2]F", "bond_dissociation_enthalpy_kj_per_mol": 381}
{"substituent": "hydroxy", "molecule": "CC(CO)CF", "product": "C[CH]CO + [CH2]F", "bond_dissociation_enthalpy_kj_per_mol": 382}
{"substituent": "ethyl", "molecule": "CCCC(C)CF", "product": "C[CH]CCC + [CH2]F", "bond_dissociation_enthalpy_kj_per_mol": 378}
{"substituent": "acetyl", "molecule": "CC(=O)CC(C)CF", "product": "C[CH]CC(C)=O + [CH2]F", "bond_dissociation_enthalpy_kj_per_mol": 383}
{"substituent": "aminomethyl", "molecule": "CC(CF)CCN", "product": "C[CH]CCN + [CH2]F", "bond_dissociation_enthalpy_kj_per_mol": 379}
{"substituent": "nitro", "molecule": "CC(CF)C[N+](=O)[O-]", "product": "C[CH]C[N+](=O)[O-] + [CH2]F", "bond_dissociation_enthalpy_kj_per_mol": 378}
{"substituent": "acetamido", "molecule": "CC(=O)NCC(C)CF", "product": "C[CH]CNC(C)=O + [CH2]F", "bond_dissociation_enthalpy_kj_per_mol": 384}
{"substituent": "ethynyl", "molecule": "C#CCC(C)CF", "product": "C#CC[CH]C + [CH2]F", "bond_dissociation_enthalpy_kj_per_mol": 385}
{"substituent": "formyl", "molecule": "CC(CF)CC=O", "product": "C[CH]CC=O + [CH2]F", "bond_dissociation_enthalpy_kj_per_mol": 381}
{"substituent": "tert-butyl", "molecule": "CC(CF)CC(C)(C)C", "product": "C[CH]CC(C)(C)C + [CH2]F", "bond_dissociation_enthalpy_kj_per_mol": 371}
{"substituent": "carbamoyl", "molecule": "CC(CF)CC(N)=O", "product": "C[CH]CC(N)=O + [CH2]F", "bond_dissociation_enthalpy_kj_per_mol": 383}
{"substituent": "benzyl", "molecule": "CC(CF)CCc1ccccc1", "product": "C[CH]CCc1ccccc1 + [CH2]F", "bond_dissociation_enthalpy_kj_per_mol": 379}
{"substituent": "bromo", "molecule": "CC(CF)CBr", "product": "C[CH]CBr + [CH2]F", "bond_dissociation_enthalpy_kj_per_mol": 366}
{"substituent": "dimethylamino", "molecule": "CC(CF)CN(C)C", "product": "C[CH]CN(C)C + [CH2]F", "bond_dissociation_enthalpy_kj_per_mol": 379}
{"substituent": "cyano", "molecule": "CC(CF)CC#N", "product": "C[CH]CC#N + [CH2]F", "bond_dissociation_enthalpy_kj_per_mol": 386}
{"substituent": "hydroxymethyl", "molecule": "CC(CF)CCO", "product": "C[CH]CCO + [CH2]F", "bond_dissociation_enthalpy_kj_per_mol": 379}
{"substituent": "isopropyl", "molecule": "CC(C)CC(C)CF", "product": "C[CH]CC(C)C + [CH2]F", "bond_dissociation_enthalpy_kj_per_mol": 377}
{"substituent": "methylsulfonyl", "molecule": "CC(CF)CS(C)(=O)=O", "product": "C[CH]CS(C)(=O)=O + [CH2]F", "bond_dissociation_enthalpy_kj_per_mol": 371}